Enthalpies of isomers, calculated (isolated molecules, 298.15 K, from a machine-learned potential, ±0.8 kJ/mol)

**C7H13BrOS**

isomer,enthalpy above the lowest of these (kJ/mol)
C[S@](=O)[C@@H](Br)CC1CCC1,2
C[S@](=O)[C@H](Br)CC1CCC1,0

**C7H11BrO**

isomer,enthalpy above the lowest of these (kJ/mol)
C=CO[C@H](Br)/C=C\CC,5
C=CO[C@H](Br)/C=C/CC,0

**C7H11BO3**

isomer,enthalpy above the lowest of these (kJ/mol)
O=C(/C=C/B(O)O)CC1CC1,12
O=C(/C=C\B(O)O)CC1CC1,0

**C3H6O2Si**

isomer,enthalpy above the lowest of these (kJ/mol)
O=C[C@H]1O[C@@H]1[SiH3],0
O=C[C@H]1O[C@H]1[SiH3],8